Geometry of COC[C@@H]1C=CCC[C@H]1[SiH3], C8H16OSi (calculated, isolated molecules, Å, at the energy minimum):

26
COC[C@@H]1C=CCC[C@H]1[SiH3]
C -3.3602 0.0366 -1.5700
O -1.9924 -0.2814 -1.4709
C -1.6065 -0.5025 -0.1331
C -0.1137 -0.7994 -0.0940
C 0.2749 -1.2483 1.2874
C 1.0353 -0.5327 2.1193
C 1.5839 0.8212 1.7819
C 0.8838 1.4257 0.5693
C 0.7289 0.4003 -0.5609
Si 2.3745 -0.1579 -1.2756
H -3.5958 0.9452 -1.0069
H -3.9849 -0.7789 -1.1927
H -3.5814 0.1996 -2.6207
H -2.1663 -1.3492 0.2850
H -1.8368 0.3797 0.4785
H 0.0362 -1.6401 -0.7810
H -0.0980 -2.2138 1.6100
H 1.2841 -0.9454 3.0898
H 2.6606 0.7363 1.5999
H 1.4794 1.4825 2.6441
H 1.4328 2.2995 0.2152
H -0.1046 1.7799 0.8746
H 0.2011 0.8682 -1.3975
H 3.1670 1.0204 -1.6917
H 2.1253 -1.0111 -2.4560
H 3.1729 -0.9343 -0.3038

Rotational constants (GHz): 1.577, 0.757, 0.627